# Conformers (calculated, gas phase, atoms numbered as in the SMILES, hydrogens last, machine-learned potential, ±0.1 kcal/mol)

## CC(C)(C)[C@@H]1C[C@H](OC(F)(F)F)CC[C@H](OC(F)(F)F)CN1

conformer  shape                                                                                                                                energy above the lowest (kcal/mol)
1          C1-C2-C5-C6 64°; C6-C7-O8-C9 105°; C7-O8-C9-F10 63°; C14-C15-O16-C17 108°; C15-O16-C17-F18 -58°                                      0.00
2          C1-C2-C5-C6 -58°; C6-C7-O8-C9 127°; C7-O8-C9-F10 -63°; C14-C15-O16-C17 105°; C15-O16-C17-F18 -178°; hydrogen bond N22-H···O8 2.12 Å  0.19
3          C1-C2-C5-C6 -57°; C6-C7-O8-C9 103°; C7-O8-C9-F10 63°; C14-C15-O16-C17 66°; C15-O16-C17-F18 -81°                                      1.02
4          C1-C2-C5-C6 180°; C6-C7-O8-C9 123°; C7-O8-C9-F10 58°; C14-C15-O16-C17 71°; C15-O16-C17-F18 -71°                                      1.06
5          C1-C2-C5-C6 -171°; C6-C7-O8-C9 136°; C7-O8-C9-F10 56°; C14-C15-O16-C17 169°; C15-O16-C17-F18 -47°                                    1.53

## CC(C)(C)[C@@H]1[C@@H]2O[C@@H](C(C)(C)C)C[C@H](OCS)[C@H]21

conformer  shape                                                                                                  energy above the lowest (kcal/mol)
1          C1-C2-C5-C6 36°; O7-C8-C9-C10 63°; C13-C14-O15-C16 -177°; C14-O15-C16-S17 -69°; O15-C16-S17-H45 -69°   0.00
2          C1-C2-C5-C6 38°; O7-C8-C9-C10 -174°; C13-C14-O15-C16 -172°; C14-O15-C16-S17 -67°; O15-C16-S17-H45 87°  0.42
3          C1-C2-C5-C6 -76°; O7-C8-C9-C10 -175°; C13-C14-O15-C16 -179°; C14-O15-C16-S17 91°; O15-C16-S17-H45 75°  1.46
4          C1-C2-C5-C6 -83°; O7-C8-C9-C10 -56°; C13-C14-O15-C16 77°; C14-O15-C16-S17 -178°; O15-C16-S17-H45 -68°  4.26

## CC(C)(C)[C@@H]1[C@H]2O[C@@H](C(C)(C)C)C[C@@H](OCS)[C@H]21

conformer  shape                                                                                                   energy above the lowest (kcal/mol)
1          C1-C2-C5-C6 36°; O7-C8-C9-C10 -56°; C13-C14-O15-C16 -170°; C14-O15-C16-S17 71°; O15-C16-S17-H45 68°     0.00
2          C1-C2-C5-C6 -84°; O7-C8-C9-C10 -174°; C13-C14-O15-C16 -174°; C14-O15-C16-S17 68°; O15-C16-S17-H45 -89°  0.67
3          C1-C2-C5-C6 36°; O7-C8-C9-C10 -58°; C13-C14-O15-C16 -76°; C14-O15-C16-S17 -71°; O15-C16-S17-H45 -68°    0.95
4          C1-C2-C5-C6 -77°; O7-C8-C9-C10 -176°; C13-C14-O15-C16 -172°; C14-O15-C16-S17 179°; O15-C16-S17-H45 71°  2.05
5          C1-C2-C5-C6 157°; O7-C8-C9-C10 62°; C13-C14-O15-C16 -70°; C14-O15-C16-S17 93°; O15-C16-S17-H45 70°      2.24

## CC(C)(C)[C@@H]1C[C@@H](OCc2cnoc2)[C@H](N)[C@H](Br)[C@@H]1NO

conformer  shape                                                                                                                                                                                                                              energy above the lowest (kcal/mol)
1          C1-C2-C5-C6 173°; C6-C7-O8-C9 -64°; C7-O8-C9-C10 -171°; O8-C9-C10-C11 -70°; C7-C15-N16-H40 54°; C2 on C5 equatorial; O8 on C7 axial; N16 on C15 axial; Br18 on C17 equatorial; N20 on C19 axial; hydrogen bond O21-H···N16 1.81 Å  0.00
2          C1-C2-C5-C6 166°; C6-C7-O8-C9 -145°; C7-O8-C9-C10 73°; O8-C9-C10-C11 56°; C7-C15-N16-H40 -86°; C2 on C5 equatorial; O8 on C7 axial; N16 on C15 axial; Br18 on C17 equatorial; N20 on C19 axial                                     1.39
3          C1-C2-C5-C6 173°; C6-C7-O8-C9 -75°; C7-O8-C9-C10 107°; O8-C9-C10-C11 50°; C7-C15-N16-H40 171°; C2 on C5 equatorial; O8 on C7 axial; N16 on C15 axial; Br18 on C17 equatorial; N20 on C19 axial                                     1.59
4          C1-C2-C5-C6 173°; C6-C7-O8-C9 -72°; C7-O8-C9-C10 105°; O8-C9-C10-C11 48°; C7-C15-N16-H40 -50°; C2 on C5 equatorial; O8 on C7 axial; N16 on C15 axial; Br18 on C17 equatorial; N20 on C19 axial                                     3.03
5          C1-C2-C5-C6 -72°; C6-C7-O8-C9 -62°; C7-O8-C9-C10 -58°; O8-C9-C10-C11 102°; C7-C15-N16-H40 70°; C2 on C5 equatorial; O8 on C7 axial; N16 on C15 axial; Br18 on C17 equatorial; N20 on C19 axial                                     3.22

## CC(C)(C)[C@@H]1C[C@@H](S(=O)(=O)c2c[nH]c(N)n2)OC[C@H]1/C=N\O

conformer  shape                                                                                                                                                          energy above the lowest (kcal/mol)
1          C1-C2-C5-C6 -176°; C6-C7-S8-O9 71°; C7-S8-C11-C12 -116°; N13-C14-N15-H38 -55°; C18-C19-C20-N21 -87°                                                            0.00
2          C1-C2-C5-C6 76°; C6-C7-S8-O9 178°; C7-S8-C11-C12 123°; N13-C14-N15-H38 51°; C18-C19-C20-N21 -102°; C2 on C5 equatorial; S8 on C7 axial; C20 on C19 equatorial  0.51
3          C1-C2-C5-C6 180°; C6-C7-S8-O9 -63°; C7-S8-C11-C12 -116°; N13-C14-N15-H38 56°; C18-C19-C20-N21 -90°                                                             1.06
4          C1-C2-C5-C6 178°; C6-C7-S8-O9 -175°; C7-S8-C11-C12 107°; N13-C14-N15-H38 52°; C18-C19-C20-N21 -87°                                                             2.07
5          C1-C2-C5-C6 -175°; C6-C7-S8-O9 -67°; C7-S8-C11-C12 99°; N13-C14-N15-H38 179°; C18-C19-C20-N21 -104°                                                            2.28

## CC(C)(C)[C@@H]1C[C@H](S(=O)(=O)c2c[nH]c(N)n2)OC[C@@H]1/C=N\O

conformer  shape                                                                                                                                                            energy above the lowest (kcal/mol)
1          C1-C2-C5-C6 -69°; C6-C7-S8-O9 -66°; C7-S8-C11-C12 117°; N13-C14-N15-H38 52°; C18-C19-C20-N21 110°; C2 on C5 equatorial; S8 on C7 equatorial; C20 on C19 axial    0.00
2          C1-C2-C5-C6 52°; C6-C7-S8-O9 -169°; C7-S8-C11-C12 119°; N13-C14-N15-H38 52°; C18-C19-C20-N21 117°; C2 on C5 equatorial; S8 on C7 equatorial; C20 on C19 axial    2.23
3          C1-C2-C5-C6 -69°; C6-C7-S8-O9 -48°; C7-S8-C11-C12 112°; N13-C14-N15-H38 51°; C18-C19-C20-N21 111°; C2 on C5 equatorial; S8 on C7 equatorial; C20 on C19 axial    2.81
4          C1-C2-C5-C6 174°; C6-C7-S8-O9 61°; C7-S8-C11-C12 116°; N13-C14-N15-H38 53°; C18-C19-C20-N21 110°                                                                 2.81
5          C1-C2-C5-C6 -68°; C6-C7-S8-O9 -178°; C7-S8-C11-C12 173°; N13-C14-N15-H38 178°; C18-C19-C20-N21 117°; C2 on C5 equatorial; S8 on C7 equatorial; C20 on C19 axial  4.51